One bond to hydrogen stretched or pressed: calculated positions (Å) and forces (eV/Å, ±0.009); atoms in the order of the SMILES, hydrogens last

molecule	bond	relaxed length (Å)	length (Å)	force on H, away from its neighbour (eV/Å)	energy above the relaxed shape (eV)
COC(=O)[C@@H]1CC[C@H](C#N)C1=O	C6–H17	1.090	1.004	3.685	0.148

**COC(=O)[C@@H]1CC[C@H](C#N)C1=O**

21
positions, forces
C 3.315 0.537 0.925 -0.012 -0.012 -0.024
O 2.038 1.081 0.559 0.016 0.025 0.006
C 1.001 0.290 0.826 0.015 -0.011 -0.005
O 1.080 -0.776 1.382 -0.007 -0.012 -0.001
C -0.290 0.891 0.311 0.049 -0.032 -0.004
C -1.520 0.250 0.951 2.651 -2.254 0.050
C -1.845 -0.954 0.060 0.023 -0.027 0.017
C -1.602 -0.413 -1.352 -0.007 -0.013 -0.032
C -1.379 -1.420 -2.380 0.008 -0.027 -0.023
N -1.203 -2.241 -3.175 -0.010 0.040 0.038
C -0.407 0.544 -1.185 -0.015 -0.014 0.037
O 0.297 0.948 -2.064 0.020 0.011 -0.032
H 4.040 1.293 0.651 0.004 0.011 -0.003
H 3.494 -0.385 0.380 0.000 0.001 0.007
H 3.346 0.338 1.992 -0.004 0.000 0.014
H -0.229 1.973 0.406 -0.008 -0.007 0.009
H -2.281 0.904 0.937 -2.798 2.398 -0.055
H -1.336 -0.046 1.979 0.061 -0.052 0.009
H -1.150 -1.765 0.266 0.007 -0.019 -0.008
H -2.860 -1.319 0.192 0.004 -0.001 0.000
H -2.445 0.214 -1.659 0.005 -0.002 -0.002